A distorted molecule: calculated positions (Å) and forces (eV/Å, ±0.009); atoms in the order of the SMILES, hydrogens last

## CC(C)NC(=S)NF

Energy above the relaxed shape: 0.669 eV

atom x y z Fx Fy Fz
C1 1.338 -1.226 -0.404 -1.193 -1.369 0.371
C2 0.204 -0.328 -0.705 -0.265 3.577 -1.679
C3 -0.938 -0.906 -1.494 0.202 -2.385 0.019
N4 -0.289 0.370 0.466 -4.136 -2.523 2.144
C5 0.147 1.438 1.084 2.626 -0.208 -1.649
S6 1.503 2.313 0.596 -0.641 -0.053 0.278
N7 -0.380 1.741 2.306 -0.370 0.796 0.522
F8 -1.731 1.305 2.383 -0.262 0.091 0.177
H9 1.667 -1.669 -1.339 0.678 0.134 0.143
H10 0.938 -2.035 0.214 0.076 -0.252 -0.074
H11 2.036 -0.728 0.225 1.053 0.421 -0.137
H12 0.528 0.550 -1.326 0.402 -0.813 0.303
H13 -1.447 -1.697 -0.944 0.136 -0.319 0.339
H14 -0.575 -1.420 -2.404 -0.011 0.480 0.399
H15 -1.746 -0.280 -1.762 -0.379 1.361 -0.313
H16 -1.167 -0.086 0.954 2.371 1.163 -1.293
H17 -0.394 2.761 2.338 -0.288 -0.103 0.453